Geometry (computed, isolated molecules, Å, at the energy minimum)

**CS[C@@H]1O[C@H]1c1cccs1, C7H8OS2**

Rotational constants (GHz): 3.030, 0.472, 0.436

18
CS[C@@H]1O[C@H]1c1cccs1
C 3.21 1.41 -0.42
H -3.99 -2.80 0.76
H -3.94 -1.05 0.46
H 2.49 -0.15 -1.82
H 4.26 1.46 -0.70
C -1.06 -0.68 0.18
S -1.92 -2.18 -0.19
C 2.66 2.19 0.55
C -0.20 -0.07 -0.84
H -0.82 -0.52 1.22
C -3.38 -1.90 0.83
S 0.98 1.89 0.74
H -0.17 -0.55 -1.81
O -1.46 0.51 -0.50
C 2.26 0.55 -1.02
H 3.14 2.95 1.16
H -3.09 -1.75 1.87
C 1.01 0.69 -0.49

**C[Si](C)(C)[C@@H]1O[C@H]1C(=O)O, C6H12O3Si**

Rotational constants (GHz): 2.053, 0.600, 0.566

22
C[Si](C)(C)[C@@H]1O[C@H]1C(=O)O
H 0.22 2.29 1.05
H 1.91 1.95 1.37
H 2.09 -2.14 0.26
O -0.22 0.15 -1.96
H 3.06 -0.89 1.03
H 1.35 2.07 -0.29
O -2.59 -0.61 -2.87
H -1.65 -0.72 -3.06
H 2.67 -0.78 -0.69
Si 0.74 -0.11 0.70
C 1.08 1.72 0.71
H -0.23 -1.75 2.28
C -2.68 0.24 -1.84
C -1.36 0.61 -1.24
C 0.00 -0.68 2.31
C -0.52 -0.45 -0.66
C 2.28 -1.07 0.28
H -1.30 1.62 -0.85
O -3.72 0.65 -1.41
H -0.92 -0.14 2.53
H 0.70 -0.51 3.13
H -0.92 -1.46 -0.77

**C[Si](C)(C)[C@@H]1O[C@@H]1[C@@H]1CO1, C7H14O2Si**

Rotational constants (GHz): 1.823, 0.837, 0.759

24
C[Si](C)(C)[C@@H]1O[C@@H]1[C@@H]1CO1
C 1.78 -1.15 -0.11
C -0.40 -2.40 1.62
C -1.21 -0.50 -0.50
C 0.40 2.26 -2.14
H -2.10 -1.12 -0.39
H -0.70 0.72 2.49
H 2.53 -1.49 0.60
H 0.60 1.53 -2.91
C 0.27 0.53 2.03
Si 0.16 -0.84 0.76
H 0.96 0.24 2.82
H -0.48 -3.23 0.92
H 0.63 1.45 1.58
H 0.67 3.29 -2.35
O -0.84 -0.37 -1.91
C -1.46 0.73 -1.29
H 2.14 -0.24 -0.59
H -1.15 2.80 -0.68
H 0.31 -2.70 2.40
O 0.72 1.82 -0.81
C -0.65 1.97 -1.17
H -1.37 -2.27 2.10
H -2.48 0.91 -1.61
H 1.66 -1.92 -0.87

**C[Si](C)(C)[C@@H]1O[C@@H]1[C@H]1CO1, C7H14O2Si**

Rotational constants (GHz): 1.811, 0.754, 0.664

24
C[Si](C)(C)[C@@H]1O[C@@H]1[C@H]1CO1
H -2.00 1.17 2.63
O 0.56 2.12 -0.36
H -2.64 1.75 1.09
C 1.56 0.19 -1.51
H -1.76 0.31 -1.60
C -2.34 0.86 1.64
C -0.46 -1.57 1.69
H -0.93 -1.25 -1.45
Si -1.00 -0.07 0.73
H -2.58 -1.07 -0.86
H -1.29 -2.26 1.83
H 0.66 0.20 -2.10
C 1.56 1.11 -0.34
H -3.23 0.24 1.78
H 0.79 1.47 1.63
H 2.80 -0.55 -3.18
H -0.08 -1.30 2.68
H 2.54 1.45 -0.02
H 0.34 -2.09 1.16
H 3.75 0.12 -1.75
C -1.62 -0.56 -0.96
C 2.81 -0.25 -2.14
C 0.48 1.09 0.66
O 2.09 -1.12 -1.25

**C[Si](C)(C)[C@@H]1O[C@H]1[C@@H]1CO1, C7H14O2Si**

Rotational constants (GHz): 2.169, 0.569, 0.539

24
C[Si](C)(C)[C@@H]1O[C@H]1[C@@H]1CO1
H -1.68 -2.03 2.24
Si -1.02 -1.04 0.07
H 2.15 3.33 -1.15
C 2.24 1.72 0.34
C 0.35 0.03 0.78
C 2.78 2.85 -0.40
O 3.16 1.51 -0.72
H 3.55 3.46 0.04
H 0.47 1.46 -0.91
C -2.19 -1.47 1.46
H -2.80 -0.58 -1.58
H 2.62 1.51 1.34
C -0.25 -2.58 -0.64
H 0.31 -3.14 0.12
H -2.20 0.92 -0.86
H 1.04 -0.40 1.51
C 0.86 1.22 0.08
C -1.90 -0.05 -1.25
H 0.45 -2.33 -1.45
H -1.27 0.10 -2.12
H -2.60 -0.56 1.91
H -3.02 -2.07 1.09
O -0.05 1.39 1.15
H -1.01 -3.24 -1.05

**C[Si](C)(C)[C@@H]1O[C@H]1C=O, C6H12O2Si**

Rotational constants (GHz): 2.370, 0.730, 0.691

21
C[Si](C)(C)[C@@H]1O[C@H]1C=O
H -0.15 -1.76 0.99
H -1.53 -3.47 -0.13
C -0.38 1.47 1.68
H 2.79 1.50 0.69
Si 0.51 0.64 0.27
C -0.16 -1.11 0.12
C -1.15 -1.47 -0.92
H 2.53 -0.02 1.55
H -0.01 2.49 1.82
O -3.22 -2.64 -0.89
C -2.04 -2.63 -0.63
H -1.54 -0.72 -1.59
H -1.45 1.53 1.49
H 0.71 2.48 -1.36
C 0.21 1.51 -1.35
H 0.59 0.92 -2.18
H -0.23 0.93 2.61
C 2.34 0.51 0.62
H 2.84 -0.03 -0.19
H -0.86 1.69 -1.52
O 0.21 -1.83 -1.09